## Reaction enthalpies from bond strengths, computed (gas phase, 298.15 K, bond dissociation enthalpies in kJ/mol, ±1.8 kJ/mol)

OC([SiH3])CCl + chlorine (ClCl) → OC([SiH3])(Cl)CCl + hydrogen chloride (Cl)
Broken: C-H in OC([SiH3])CCl 369.9, Cl-Cl in chlorine (ClCl) 242.0
Formed: C-Cl in OC([SiH3])(Cl)CCl 316.9, H-Cl in hydrogen chloride (Cl) 431.1
ΔH = 611.9 - 748.0 = -136.1 kJ/mol

OCC(O)CB(O)O + chloromethane (CCl) → CB(O)O + OCC(O)CCl
Broken: B-C in OCC(O)CB(O)O 449.3, C-Cl in chloromethane (CCl) 349.7
Formed: B-C in CB(O)O 440.7, C-Cl in OCC(O)CCl 359.2
ΔH = 799.0 - 799.9 = -0.9 kJ/mol

OCC(O)CCl + ammonia (N) → hydroxylamine (NO) + OCCCCl
Broken: O-C in OCC(O)CCl 407.7, N-H in ammonia (N) 448.6
Formed: O-N in hydroxylamine (NO) 265.9, C-H in OCCCCl 416.7
ΔH = 856.3 - 682.6 = 173.7 kJ/mol

OCC(O)CF + ammonia (N) → NC(O)(CO)CF + hydrogen ([H][H])
Broken: C-H in OCC(O)CF 399.6, N-H in ammonia (N) 448.6
Formed: C-N in NC(O)(CO)CF 378.3, H-H in hydrogen ([H][H]) 435.4
ΔH = 848.2 - 813.7 = 34.5 kJ/mol